Distorted molecules: calculated positions (Å), relaxed positions (Å), forces (eV/Å, ±0.009) and work on the way back, half of force times distance (eV); atoms in the order of the SMILES, hydrogens last

CP(C)CC(=N)S(C)(=O)=O

22
positions, relaxed positions, forces, work
C 2.16 1.76 -0.86 2.16 1.76 -0.86 0.03 -0.03 -0.03 0.00
P 1.25 0.20 -0.59 1.25 0.20 -0.59 -0.10 0.10 -0.09 0.00
C 2.30 -0.58 0.69 2.30 -0.58 0.69 -0.02 0.01 0.03 0.00
C -0.09 0.88 0.51 -0.09 0.88 0.51 -1.67 2.31 -1.85 0.00
C -1.02 -0.18 0.98 -1.02 -0.18 0.98 -0.11 0.12 -0.08 0.00
N -0.85 -0.84 2.05 -0.85 -0.84 2.05 0.02 0.06 -0.03 0.00
S -2.52 -0.49 0.00 -2.52 -0.49 0.00 -0.02 0.08 -0.03 0.00
C -1.96 -1.28 -1.47 -1.96 -1.28 -1.47 0.00 0.00 0.00 0.00
O -3.29 -1.44 0.75 -3.29 -1.44 0.75 0.00 0.00 0.01 0.00
O -3.07 0.79 -0.35 -3.07 0.79 -0.35 -0.04 -0.06 0.00 0.00
H 1.57 2.43 -1.49 1.57 2.43 -1.49 -0.01 0.00 0.00 0.00
H 2.40 2.26 0.08 2.40 2.26 0.08 0.00 0.02 0.02 0.00
H 3.09 1.54 -1.39 3.09 1.54 -1.39 0.00 0.00 0.02 0.00
H 3.20 -0.98 0.22 3.20 -0.98 0.22 0.00 0.01 0.00 0.00
H 2.59 0.14 1.46 2.59 0.14 1.46 0.01 0.00 0.02 0.00
H 1.76 -1.40 1.16 1.76 -1.40 1.16 0.01 0.01 0.00 0.00
H -0.76 1.78 -0.18 -0.65 1.63 -0.06 1.97 -2.72 2.10 0.44
H 0.36 1.36 1.38 0.36 1.36 1.38 -0.08 0.14 -0.06 0.00
H -1.62 -1.50 2.18 -1.62 -1.50 2.18 0.01 -0.01 -0.01 0.00
H -2.86 -1.46 -2.06 -2.86 -1.46 -2.06 0.00 0.00 0.00 0.00
H -1.48 -2.22 -1.20 -1.48 -2.22 -1.20 0.01 -0.01 0.00 0.00
H -1.27 -0.63 -2.00 -1.27 -0.63 -2.00 0.00 0.01 0.00 0.00

Sum of the work: 0.44 eV. Energy above the relaxed shape: 0.53 eV

O=C(O)C[C@@H]1CCC=C1Cc1ccccc1

32
positions, relaxed positions, forces, work
O -0.11 -0.23 -2.80 -0.13 -0.16 -2.79 -3.46 3.87 3.86 0.19
C -0.80 0.60 -2.03 -0.73 0.60 -2.08 5.14 -1.70 -5.93 0.33
O -0.78 1.96 -2.35 -0.77 1.93 -2.30 -0.58 -1.47 1.24 0.05
C -1.57 0.23 -0.85 -1.57 0.22 -0.89 -0.92 -2.29 -2.27 0.06
C -1.43 -1.23 -0.44 -1.40 -1.22 -0.42 0.71 0.52 3.24 0.05
C -2.54 -1.64 0.57 -2.51 -1.62 0.56 0.24 0.51 2.09 0.00
C -1.90 -2.77 1.65 -1.89 -2.66 1.50 2.66 4.22 -6.41 0.73
C -0.43 -2.31 1.46 -0.42 -2.33 1.40 0.10 -0.65 0.41 -0.01
C -0.16 -1.54 0.37 -0.14 -1.54 0.37 -0.68 -0.58 1.06 -0.01
C 1.20 -1.09 -0.06 1.24 -1.12 -0.05 1.74 -0.83 -0.18 0.05
C 1.59 0.37 0.16 1.54 0.35 0.15 -2.25 -1.72 0.84 0.07
C 1.17 1.05 1.28 1.15 1.01 1.31 -1.32 -1.97 2.17 0.09
C 1.45 2.37 1.45 1.44 2.36 1.50 0.27 0.21 0.55 0.01
C 2.19 3.05 0.51 2.14 3.06 0.52 0.29 0.88 -1.02 -0.01
C 2.57 2.37 -0.69 2.54 2.41 -0.64 -3.22 -0.42 6.53 0.20
C 2.23 1.07 -0.78 2.24 1.06 -0.82 1.44 -0.26 -2.30 0.05
H -0.15 2.17 -3.06 -0.22 2.09 -3.07 -0.16 -0.82 0.16 0.04
H -1.39 0.90 -0.11 -1.36 0.93 -0.08 0.45 2.02 2.52 0.07
H -2.57 0.34 -1.20 -2.61 0.39 -1.18 -0.94 0.38 0.05 0.03
H -1.43 -1.84 -1.28 -1.41 -1.86 -1.31 -0.09 -1.07 -1.76 0.04
H -2.83 -0.70 1.16 -2.80 -0.74 1.14 0.57 -1.35 -0.60 0.04
H -3.44 -1.94 0.09 -3.41 -1.98 0.04 -0.59 -0.50 -0.38 0.01
H -2.00 -3.72 1.24 -2.07 -3.68 1.15 -0.43 -1.95 -0.54 0.00
H -2.31 -2.66 2.55 -2.28 -2.60 2.51 -1.62 0.43 4.08 -0.09
H 0.34 -2.77 2.14 0.32 -2.75 2.07 -0.52 0.82 -0.89 0.04
H 1.94 -1.67 0.54 1.96 -1.70 0.54 -0.55 0.18 -0.40 -0.01
H 1.37 -1.38 -1.13 1.40 -1.37 -1.10 -0.23 0.47 0.95 0.01
H 0.64 0.48 2.12 0.60 0.47 2.07 0.64 0.85 -1.40 0.02
H 1.12 2.80 2.38 1.13 2.86 2.40 -0.01 0.60 0.24 0.02
H 2.43 4.10 0.70 2.37 4.11 0.66 -0.05 -0.66 -0.38 0.01
H 3.06 2.89 -1.32 3.09 2.94 -1.40 3.30 2.96 -4.57 0.31
H 2.58 0.57 -1.64 2.54 0.56 -1.73 0.07 -0.69 -0.99 0.05

Sum of the work: 2.43 eV. Energy above the relaxed shape: 2.51 eV

COc1ccc(CC(=O)/C=C/C(F)(F)F)cc1

28
positions, relaxed positions, forces, work
C -1.23 4.24 -1.44 -1.22 4.21 -1.46 -0.02 -0.99 -0.62 0.02
O 0.02 3.49 -1.58 0.00 3.51 -1.58 -1.11 2.67 -1.70 0.04
C 0.25 2.53 -0.74 0.22 2.51 -0.69 -0.96 -2.98 3.23 0.12
C -0.68 2.11 0.29 -0.65 2.14 0.32 1.15 1.13 -0.87 0.02
C -0.32 1.10 1.18 -0.32 1.09 1.18 0.18 -0.75 -0.13 0.00
C 0.87 0.38 1.04 0.88 0.40 1.04 0.87 0.78 -0.79 0.01
C 1.25 -0.77 1.94 1.23 -0.76 1.94 -1.88 0.07 -0.58 0.02
C 1.22 -2.05 1.16 1.25 -2.05 1.15 2.34 -1.36 -0.41 0.04
O 2.22 -2.75 1.00 2.25 -2.72 1.01 -0.87 1.00 0.47 0.00
C -0.02 -2.46 0.50 -0.05 -2.44 0.51 -1.34 2.31 0.93 0.05
C -0.11 -3.52 -0.22 -0.13 -3.56 -0.21 -0.06 -2.88 -1.31 0.05
C -1.37 -4.01 -0.87 -1.39 -4.01 -0.86 0.05 0.28 -0.54 0.00
F -1.20 -4.10 -2.22 -1.23 -4.11 -2.19 -0.11 -0.24 0.93 0.02
F -1.74 -5.23 -0.41 -1.75 -5.22 -0.42 0.36 0.54 -0.35 0.00
F -2.41 -3.20 -0.67 -2.41 -3.19 -0.65 0.06 -0.05 0.07 0.00
C 1.77 0.78 0.00 1.75 0.78 0.01 -2.36 0.19 1.26 0.03
C 1.45 1.80 -0.85 1.43 1.82 -0.85 -0.81 0.66 -0.04 0.01
H -1.24 5.02 -2.23 -1.21 4.96 -2.24 0.23 -0.62 0.40 0.02
H -1.29 4.72 -0.47 -1.29 4.71 -0.48 0.15 0.05 0.19 0.00
H -2.09 3.55 -1.57 -2.08 3.55 -1.59 0.68 0.60 0.02 0.00
H -1.58 2.68 0.47 -1.59 2.66 0.47 0.09 -0.25 -0.10 0.00
H -1.00 0.79 1.97 -1.00 0.82 1.97 -0.08 0.22 -0.06 0.00
H 0.51 -0.84 2.73 0.49 -0.85 2.73 -0.21 -0.04 0.22 0.00
H 2.19 -0.64 2.40 2.22 -0.63 2.39 1.49 0.11 0.48 0.02
H -0.89 -1.82 0.60 -0.90 -1.79 0.64 0.02 0.05 0.13 0.00
H 0.74 -4.19 -0.36 0.73 -4.20 -0.35 -0.12 0.20 -0.01 0.00
H 2.66 0.27 -0.10 2.68 0.25 -0.12 1.60 -0.89 -0.24 0.03
H 2.11 2.09 -1.63 2.10 2.11 -1.64 0.65 0.20 -0.60 0.00

Sum of the work: 0.52 eV. Energy above the relaxed shape: 0.51 eV

FC(F)C=C=CC(F)F

13
positions, relaxed positions, forces, work
F -0.16 2.82 -1.23 -0.11 2.81 -1.27 0.08 1.17 -0.12 0.00
C -0.52 1.60 -1.62 -0.46 1.54 -1.61 4.29 -3.38 0.76 0.23
F -1.33 1.62 -2.61 -1.38 1.64 -2.61 -2.41 0.94 -2.55 0.07
C -1.09 0.87 -0.50 -1.07 0.85 -0.44 -0.22 -2.01 2.66 0.10
C -0.56 -0.24 0.05 -0.54 -0.25 0.05 -0.48 1.49 -1.15 -0.01
C 0.00 -1.31 0.54 0.02 -1.32 0.52 -1.29 -0.86 -0.84 0.00
C 1.03 -1.27 1.59 1.08 -1.25 1.57 0.52 4.61 -1.30 0.07
F 2.16 -1.73 1.09 2.24 -1.79 1.09 1.90 -1.21 -0.75 0.11
F 0.74 -1.92 2.65 0.73 -2.00 2.64 -1.00 -2.08 2.73 0.07
H 0.40 0.98 -1.97 0.42 1.03 -2.00 -0.96 1.50 0.56 0.02
H -1.96 1.29 -0.01 -1.96 1.29 -0.01 -0.13 0.00 -0.10 0.00
H -0.27 -2.33 0.19 -0.26 -2.31 0.17 0.00 0.62 0.07 0.01
H 1.23 -0.19 1.85 1.29 -0.24 1.90 -0.30 -0.79 0.01 0.01

Sum of the work: 0.68 eV. Energy above the relaxed shape: 0.68 eV